**Computed conformers (isolated molecules, atoms numbered as in the SMILES, hydrogens last, from a machine-learned potential, ±0.4 kJ/mol)**

CS[C@@]12CCCC[C@]1(C(N)=O)CCCC2

conformer: shape, energy above the lowest (kJ/mol)
1: C1-S2-C3-C4 143°; C7-C8-C9-N10 -13°; C8-C9-N10-H27 20°; S2 on C3 axial; C15 on C3 equatorial; C9 on C8 equatorial; C12 on C8 axial; S2 on C3 equatorial; C4 on C3 axial; C7 on C8 equatorial; C9 on C8 axial, 0.0
2: C1-S2-C3-C4 51°; C7-C8-C9-N10 121°; C8-C9-N10-H27 -20°; S2 on C3 axial; C15 on C3 equatorial; C9 on C8 equatorial; C12 on C8 axial; S2 on C3 equatorial; C4 on C3 axial; C7 on C8 equatorial; C9 on C8 axial, 1.7
3: C1-S2-C3-C4 67°; C7-C8-C9-N10 120°; C8-C9-N10-H27 -23°; S2 on C3 axial; C15 on C3 equatorial; C9 on C8 equatorial; C12 on C8 axial; S2 on C3 equatorial; C4 on C3 axial; C7 on C8 equatorial; C9 on C8 axial, 2.2
4: C1-S2-C3-C4 -92°; C7-C8-C9-N10 125°; C8-C9-N10-H27 -174°; S2 on C3 axial; C15 on C3 equatorial; C9 on C8 equatorial; C12 on C8 axial; S2 on C3 equatorial; C4 on C3 axial; C7 on C8 equatorial; C9 on C8 axial, 12.9
5: C1-S2-C3-C4 161°; C7-C8-C9-N10 -161°; C8-C9-N10-H27 172°; S2 on C3 axial; C15 on C3 equatorial; C9 on C8 equatorial; C12 on C8 axial; S2 on C3 equatorial; C4 on C3 axial; C7 on C8 equatorial; C9 on C8 axial, 22.0

CS[C@@]12CCCC[C@@]1(C(N)=O)CCCC2

1: C1-S2-C3-C4 48°; C7-C8-C9-N10 62°; C8-C9-N10-H27 -177°; S2 on C3 axial; C15 on C3 equatorial; C9 on C8 axial; C12 on C8 equatorial; S2 on C3 axial; C4 on C3 equatorial; C7 on C8 equatorial; C9 on C8 axial, 0.0
2: C1-S2-C3-C4 46°; C7-C8-C9-N10 -119°; C8-C9-N10-H27 -13°; S2 on C3 axial; C15 on C3 equatorial; C9 on C8 axial; C12 on C8 equatorial; S2 on C3 axial; C4 on C3 equatorial; C7 on C8 equatorial; C9 on C8 axial, 17.6
3: C1-S2-C3-C4 -21°; C7-C8-C9-N10 63°; C8-C9-N10-H27 0°; S2 on C3 axial; C15 on C3 equatorial; C9 on C8 axial; C12 on C8 equatorial; S2 on C3 axial; C4 on C3 equatorial; C7 on C8 equatorial; C9 on C8 axial, 19.4
4: C1-S2-C3-C4 49°; C7-C8-C9-N10 67°; C8-C9-N10-H27 -7°, 21.9

O=C(O)C/C=C/OCO

1: O1-C2-O3-H10 0°; O1-C2-C4-C5 -7°; C2-C4-C5-C6 -125°; C5-C6-O7-C8 178°; C6-O7-C8-O9 -68°, 0.0
2: O1-C2-O3-H10 -1°; O1-C2-C4-C5 112°; C2-C4-C5-C6 -112°; C5-C6-O7-C8 178°; C6-O7-C8-O9 -68°, 0.6
3: O1-C2-O3-H10 0°; O1-C2-C4-C5 11°; C2-C4-C5-C6 125°; C5-C6-O7-C8 -2°; C6-O7-C8-O9 -75°, 1.3
4: O1-C2-O3-H10 0°; O1-C2-C4-C5 8°; C2-C4-C5-C6 124°; C5-C6-O7-C8 3°; C6-O7-C8-O9 179°, 2.3
5: O1-C2-O3-H10 1°; O1-C2-C4-C5 146°; C2-C4-C5-C6 -116°; C5-C6-O7-C8 -4°; C6-O7-C8-O9 -74°, 2.7

CS[C@H]1C[C@H](O)OC1=O

1: C1-S2-C3-C4 172°; C4-C5-O6-H17 -174°, 0.0
2: C1-S2-C3-C4 -175°; C4-C5-O6-H17 175°, 0.6
3: C1-S2-C3-C4 -71°; C4-C5-O6-H17 -174°, 2.6
4: C1-S2-C3-C4 -174°; C4-C5-O6-H17 -55°, 5.0
5: C1-S2-C3-C4 65°; C4-C5-O6-H17 -174°, 7.3

NS(=O)(=O)c1cc2cc(/C=N/O)cc(F)c2nn1

1: H19-N1-S2-O3 53°; N1-S2-C5-C6 -138°; C8-C9-C10-N11 -179°; C10-N11-O12-H24 -180°, 0.0
2: H19-N1-S2-O3 -53°; N1-S2-C5-C6 138°; C8-C9-C10-N11 3°; C10-N11-O12-H24 -179°, 5.3
3: H19-N1-S2-O3 15°; N1-S2-C5-C6 -127°; C8-C9-C10-N11 179°; C10-N11-O12-H24 180°, 5.7
4: H19-N1-S2-O3 -10°; N1-S2-C5-C6 124°; C8-C9-C10-N11 -1°; C10-N11-O12-H24 -180°, 10.8

COc1ccc(COC(=O)OCSC)cc1

1: C1-O2-C3-C4 0°; C5-C6-C7-O8 -82°; C6-C7-O8-C9 -82°; C7-O8-C9-O10 -5°; O8-C9-O11-C12 174°, 0.0
2: C1-O2-C3-C4 1°; C5-C6-C7-O8 -98°; C6-C7-O8-C9 82°; C7-O8-C9-O10 6°; O8-C9-O11-C12 -180°, 1.8
3: C1-O2-C3-C4 -1°; C5-C6-C7-O8 -102°; C6-C7-O8-C9 82°; C7-O8-C9-O10 4°; O8-C9-O11-C12 179°, 3.7
4: C1-O2-C3-C4 180°; C5-C6-C7-O8 -84°; C6-C7-O8-C9 -84°; C7-O8-C9-O10 -5°; O8-C9-O11-C12 178°, 4.2
5: C1-O2-C3-C4 179°; C5-C6-C7-O8 -97°; C6-C7-O8-C9 179°; C7-O8-C9-O10 -2°; O8-C9-O11-C12 -179°, 5.7